**Calculated bond dissociation enthalpies (isolated molecules, 298.15 K, some bonds left out, ±0.5 kcal/mol)**

**C#CCOc1cccc(OC)c1**

{"bond": "C-C", "radicals_formed": "[C]#C + [CH2]Oc1cccc(OC)c1", "bond_dissociation_enthalpy_kcal_per_mol": 119.7}
{"bond": "C-O", "radicals_formed": "C#C[CH2] + COc1cccc([O])c1", "bond_dissociation_enthalpy_kcal_per_mol": 51.2}
{"bond": "C-O", "radicals_formed": "C#CC[O] + COc1c[c]ccc1", "bond_dissociation_enthalpy_kcal_per_mol": 102.0}
{"bond": "C-O", "radicals_formed": "C#CCOc1c[c]ccc1 + C[O]", "bond_dissociation_enthalpy_kcal_per_mol": 101.9}
{"bond": "C-O", "radicals_formed": "C#CCOc1cccc([O])c1 + [CH3]", "bond_dissociation_enthalpy_kcal_per_mol": 64.1}
{"bond": "C-H", "radicals_formed": "[C]#CCOc1cccc(OC)c1 + [H]", "bond_dissociation_enthalpy_kcal_per_mol": 133.4}
{"bond": "C-H", "radicals_formed": "C#C[CH]Oc1cccc(OC)c1 + [H]", "bond_dissociation_enthalpy_kcal_per_mol": 86.2}
{"bond": "C-H", "radicals_formed": "C#CCOc1[c]ccc(OC)c1 + [H]", "bond_dissociation_enthalpy_kcal_per_mol": 113.7}
{"bond": "C-H", "radicals_formed": "C#CCOc1c[c]cc(OC)c1 + [H]", "bond_dissociation_enthalpy_kcal_per_mol": 112.5}
{"bond": "C-H", "radicals_formed": "C#CCOc1cc[c]c(OC)c1 + [H]", "bond_dissociation_enthalpy_kcal_per_mol": 113.7}
{"bond": "C-H", "radicals_formed": "C#CCOc1cccc(O[CH2])c1 + [H]", "bond_dissociation_enthalpy_kcal_per_mol": 97.7}
{"bond": "C-H", "radicals_formed": "C#CCOc1[c]c(OC)ccc1 + [H]", "bond_dissociation_enthalpy_kcal_per_mol": 112.8}

**COC(=O)COC(=O)C(N)N**

{"bond": "C-O", "radicals_formed": "[CH3] + NC(N)C(=O)OCC([O])=O", "bond_dissociation_enthalpy_kcal_per_mol": 90.3}
{"bond": "C-O", "radicals_formed": "C[O] + NC(N)C(=O)OC[C]=O", "bond_dissociation_enthalpy_kcal_per_mol": 101.0}
{"bond": "C-C", "radicals_formed": "CO[C]=O + [CH2]OC(=O)C(N)N", "bond_dissociation_enthalpy_kcal_per_mol": 92.1}
{"bond": "C-O", "radicals_formed": "COC(=O)C[O] + NC(N)[C]=O", "bond_dissociation_enthalpy_kcal_per_mol": 102.0}
{"bond": "C-C", "radicals_formed": "COC(=O)CO[C]=O + N[CH]N", "bond_dissociation_enthalpy_kcal_per_mol": 87.8}
{"bond": "C-N", "radicals_formed": "COC(=O)COC(=O)[CH]N + [NH2]", "bond_dissociation_enthalpy_kcal_per_mol": 70.2}
{"bond": "C-H", "radicals_formed": "[CH2]OC(=O)COC(=O)C(N)N + [H]", "bond_dissociation_enthalpy_kcal_per_mol": 100.1}
{"bond": "C-H", "radicals_formed": "COC(=O)[CH]OC(=O)C(N)N + [H]", "bond_dissociation_enthalpy_kcal_per_mol": 94.4}
{"bond": "C-H", "radicals_formed": "COC(=O)COC(=O)[C](N)N + [H]", "bond_dissociation_enthalpy_kcal_per_mol": 75.9}
{"bond": "N-H", "radicals_formed": "COC(=O)COC(=O)C([NH])N + [H]", "bond_dissociation_enthalpy_kcal_per_mol": 103.6}

**CCCSCC**

{"bond": "C-C", "radicals_formed": "[CH3] + [CH2]CSCC", "bond_dissociation_enthalpy_kcal_per_mol": 88.5}
{"bond": "C-C", "radicals_formed": "[CH2]C + [CH2]SCC", "bond_dissociation_enthalpy_kcal_per_mol": 80.8}
{"bond": "C-S", "radicals_formed": "[CH2]CC + CC[S]", "bond_dissociation_enthalpy_kcal_per_mol": 73.1}
{"bond": "C-S", "radicals_formed": "CCC[S] + [CH2]C", "bond_dissociation_enthalpy_kcal_per_mol": 72.5}
{"bond": "C-C", "radicals_formed": "[CH2]SCCC + [CH3]", "bond_dissociation_enthalpy_kcal_per_mol": 81.6}
{"bond": "C-H", "radicals_formed": "[CH2]CCSCC + [H]", "bond_dissociation_enthalpy_kcal_per_mol": 101.3}
{"bond": "C-H", "radicals_formed": "C[CH]CSCC + [H]", "bond_dissociation_enthalpy_kcal_per_mol": 97.1}
{"bond": "C-H", "radicals_formed": "CC[CH]SCC + [H]", "bond_dissociation_enthalpy_kcal_per_mol": 92.8}
{"bond": "C-H", "radicals_formed": "C[CH]SCCC + [H]", "bond_dissociation_enthalpy_kcal_per_mol": 92.7}
{"bond": "C-H", "radicals_formed": "[CH2]CSCCC + [H]", "bond_dissociation_enthalpy_kcal_per_mol": 100.4}

**CC(C=O)CS**

{"bond": "C-C", "radicals_formed": "[CH3] + O=C[CH]CS", "bond_dissociation_enthalpy_kcal_per_mol": 79.6}
{"bond": "C-C", "radicals_formed": "C[CH]CS + [CH]=O", "bond_dissociation_enthalpy_kcal_per_mol": 81.3}
{"bond": "C-C", "radicals_formed": "C[CH]C=O + [CH2]S", "bond_dissociation_enthalpy_kcal_per_mol": 73.0}
{"bond": "C-S", "radicals_formed": "[CH2]C(C)C=O + [SH]", "bond_dissociation_enthalpy_kcal_per_mol": 75.4}
{"bond": "C-H", "radicals_formed": "[CH2]C(C=O)CS + [H]", "bond_dissociation_enthalpy_kcal_per_mol": 101.6}
{"bond": "C-H", "radicals_formed": "C[C](C=O)CS + [H]", "bond_dissociation_enthalpy_kcal_per_mol": 85.8}
{"bond": "C-H", "radicals_formed": "CC([C]=O)CS + [H]", "bond_dissociation_enthalpy_kcal_per_mol": 89.8}
{"bond": "C-H", "radicals_formed": "CC([CH]S)C=O + [H]", "bond_dissociation_enthalpy_kcal_per_mol": 94.1}
{"bond": "S-H", "radicals_formed": "CC(C=O)C[S] + [H]", "bond_dissociation_enthalpy_kcal_per_mol": 87.6}